# Vibrations, computed (gas phase, harmonic)

## C#C[C@@H]1CC[C@@](C)(F)C[C@H]1CN, C10H16FN

Harmonic vibrations (cm^-1): 70, 106, 125, 128, 161, 223, 234, 244, 286, 293, 307, 338, 398, 411, 447, 479, 513, 544, 600, 637, 644, 696, 742, 804, 826, 845, 894, 907, 936, 965, 987, 995, 1036, 1056, 1068, 1102, 1110, 1140, 1171, 1183, 1203, 1234, 1291, 1300, 1318, 1325, 1342, 1361, 1381, 1390, 1391, 1415, 1420, 1432, 1468, 1483, 1495, 1496, 1503, 1524, 1659, 2163, 2990, 3016, 3038, 3042, 3047, 3059, 3073, 3085, 3092, 3106, 3118, 3128, 3131, 3462, 3504, 3593
Zero-point energy: 6.679 eV
Entropy at 298.15 K (vibrations below 60 cm^-1 counted as 60): 450.7 J/(mol K)
Rotational constants (GHz): 1.069, 0.880, 0.611

## CCc1nccc(S)n1, C6H8N2S

Harmonic vibrations (cm^-1): 22, 121, 165, 204, 256, 281, 294, 398, 436, 448, 573, 660, 710, 799, 813, 837, 868, 917, 994, 1003, 1014, 1067, 1093, 1138, 1206, 1209, 1278, 1308, 1362, 1405, 1428, 1466, 1489, 1506, 1518, 1595, 1607, 2714, 3043, 3073, 3115, 3126, 3137, 3179, 3215
Zero-point energy: 3.601 eV
Entropy at 298.15 K (vibrations below 60 cm^-1 counted as 60): 387.1 J/(mol K)
Rotational constants (GHz): 2.527, 0.937, 0.724